Isomers (computed, gas phase, 298.15 K):

C7H11NO4 (±0.01 eV):

isomer: relative enthalpy (eV)
- CN(C)[C@H]1COC(=O)[C@@H]1C(=O)O: 0.000
- CN(C)[C@H]1COC(=O)[C@H]1C(=O)O: 0.066

C7H11ClF2O (±0.02 eV):

- CC[C@H]1COC[C@]1(Cl)C(F)F: 0.302
- C[C@H]1CO[C@H](C(F)F)[C@H](Cl)C1: 0.000
- C[C@]1(Cl)CCCO[C@H]1C(F)F: 0.001

C13H21BrN6O3S (±0.015 eV):

- N[C@H](/C(O)=N/c1nscc1Br)[C@H]1NCC[C@H]1N(C/C=N/O)CCO: 0.121
- N[C@H](/C(O)=N/c1nscc1Br)[C@@H]1NCC[C@@H]1N(C/C=N\O)CCO: 0.246
- N[C@H](/C(O)=N/c1nscc1Br)[C@H]1NCC[C@@H]1N(C/C=N/O)CCO: 0.105
- N[C@H](/C(O)=N/c1nscc1Br)[C@@H]1NCC[C@H]1N(C/C=N\O)CCO: 0.000

C4H4F5N (±0.02 eV):

- FC(F)[C@H]1N[C@@H]1C(F)(F)F: 0.386
- FC(F)/C=N/CC(F)(F)F: 0.000

C10H8N6S (±0.012 eV):

- Cn1cncc1/N=C/c1cc2snnc2cn1: 0.000
- Cn1cncc1/N=C\c1cc2snnc2cn1: 0.305

C8H11N (±0.008 eV):

- CC(C)/C=C\C=C\C#N: 0.077
- CC(C)/C=C\C=C/C#N: 0.071
- CC(C)/C=C/C=C\C#N: 0.000
- CC(C)/C=C/C=C/C#N: 0.016